Conformers, computed (isolated molecules, atoms numbered as in the SMILES, hydrogens last, ±0.4 kJ/mol)

**C[Si](C)(C)[C@H]1C=CCC[C@@H]1C=O**

{"conformer": "1", "shape": "C1-Si2-C5-C6 65°; C9-C10-C11-O12 -114°", "relative_energy_kj_per_mol": 0.0}
{"conformer": "2", "shape": "C1-Si2-C5-C6 -67°; C9-C10-C11-O12 80°", "relative_energy_kj_per_mol": 4.6}

**C[Si](C)(C)[C@H]1C=CCC[C@H]1CF**

{"conformer": "1", "shape": "C1-Si2-C5-C6 -74°; C9-C10-C11-F12 52°", "relative_energy_kj_per_mol": 0.0}
{"conformer": "2", "shape": "C1-Si2-C5-C6 -179°; C9-C10-C11-F12 -161°", "relative_energy_kj_per_mol": 3.4}
{"conformer": "3", "shape": "C1-Si2-C5-C6 63°; C9-C10-C11-F12 71°", "relative_energy_kj_per_mol": 12.0}

**C[Si](C)(C)[C@H]1C=CCC[C@@H]1CF**

{"conformer": "1", "shape": "C1-Si2-C5-C6 -65°; C9-C10-C11-F12 55°", "relative_energy_kj_per_mol": 0.0}
{"conformer": "2", "shape": "C1-Si2-C5-C6 -179°; C9-C10-C11-F12 64°", "relative_energy_kj_per_mol": 2.8}
{"conformer": "3", "shape": "C1-Si2-C5-C6 24°; C9-C10-C11-F12 169°", "relative_energy_kj_per_mol": 8.0}
{"conformer": "4", "shape": "C1-Si2-C5-C6 171°; C9-C10-C11-F12 -71°", "relative_energy_kj_per_mol": 9.8}

**C[Si](C)(C)[C@H]1C=CCC[C@H]1c1cccs1**

{"conformer": "1", "shape": "C1-Si2-C5-C6 44°; C9-C10-C11-C12 19°", "relative_energy_kj_per_mol": 0.0}
{"conformer": "2", "shape": "C1-Si2-C5-C6 -72°; C9-C10-C11-C12 -163°", "relative_energy_kj_per_mol": 2.1}
{"conformer": "3", "shape": "C1-Si2-C5-C6 -57°; C9-C10-C11-C12 -116°", "relative_energy_kj_per_mol": 5.1}

**C[Si](C)(C)[C@H]1C=CCC[C@@H]1c1cccs1**

{"conformer": "1", "shape": "C1-Si2-C5-C6 -79°; C9-C10-C11-C12 110°", "relative_energy_kj_per_mol": 0.0}
{"conformer": "2", "shape": "C1-Si2-C5-C6 161°; C9-C10-C11-C12 -70°", "relative_energy_kj_per_mol": 2.0}
{"conformer": "3", "shape": "C1-Si2-C5-C6 170°; C9-C10-C11-C12 -100°", "relative_energy_kj_per_mol": 4.2}

**C[Si](C)(C)[C@H]1CC=CCC1**

{"conformer": "1", "shape": "C1-Si2-C5-C6 53°", "relative_energy_kj_per_mol": 0.0}
{"conformer": "2", "shape": "C1-Si2-C5-C6 -44°", "relative_energy_kj_per_mol": 4.3}